**Bond strengths (computed, gas phase, 298.15 K, ±0.02 eV)**

CN(C)CC(N)CCl

bond	radicals formed	bond dissociation enthalpy (eV)
N-H	CN(C)CC([NH])CCl + [H]	4.391
C-H	CN(C)CC(N)[CH]Cl + [H]	4.259
C-H	CN(C)[CH]C(N)CCl + [H]	4.053
C-H	[CH2]N(C)CC(N)CCl + [H]	4.031
C-H	CN(C)C[C](N)CCl + [H]	3.756
C-N	CN(C)C[CH]CCl + [NH2]	3.732
C-Cl	[CH2]C(N)CN(C)C + [Cl]	3.722
C-C	CN(C)C[CH]N + [CH2]Cl	3.524
C-N	C[N]C + [CH2]C(N)CCl	3.483
C-N	[CH3] + C[N]CC(N)CCl	3.393
C-C	[CH2]N(C)C + N[CH]CCl	3.164

C=Cc1ccc(OP(=O)(O)O)o1

bond	radicals formed	bond dissociation enthalpy (eV)
C-C	[CH]=C + O=P(O)(O)Oc1cc[c]o1	5.524
O-P	C=Cc1ccc(O[P](=O)O)o1 + [OH]	5.329
C-H	C=Cc1c[c]c(OP(=O)(O)O)o1 + [H]	5.302
C-H	C=Cc1[c]cc(OP(=O)(O)O)o1 + [H]	5.201
C-H	[CH]=Cc1ccc(OP(=O)(O)O)o1 + [H]	4.899
C-O	C=Cc1cc[c]o1 + [O]P(=O)(O)O	4.845
C-H	C=[C]c1ccc(OP(=O)(O)O)o1 + [H]	4.541
O-H	C=Cc1ccc(OP([O])(=O)O)o1 + [H]	3.829
O-P	C=Cc1ccc([O])o1 + O=[P](O)O	2.814